**Enthalpies of isomers, calculated (isolated molecules, 298.15 K, machine-learned potential, ±0.9 kJ/mol)**

**C8H9N3**

isomer: relative enthalpy (kJ/mol)
- N/C=C\C=N\c1ccncc1: 0
- N/C=C/C=N\c1ccncc1: 24
- N/C=C\C=N/c1ccncc1: 33

**C16H17NO**

- Nc1ccc(-c2cccc(/C=C/CCO)c2)cc1: 0
- Nc1ccc(-c2cccc(/C=C\CCO)c2)cc1: 11

**C9H16S2**

- C=C[C@@H](C[C@H](C=C)SC)SC: 0
- C=C[C@H](C[C@H](C=C)SC)SC: 4

**C10H16O**

- OCC/C(=C\C1CC1)C1CC1: 0
- OCC/C(=C/C1CC1)C1CC1: 2